Calculated isomers (isolated molecules, 298.15 K)

C8H12FNO (±0.9 kJ/mol):

isomer	enthalpy above the lowest of these (kJ/mol)
C=C[C@H](CF)N/C=C/[C@H]1CO1	3
C=C[C@H](CF)N/C=C\[C@@H]1CO1	1
C=C[C@H](CF)N/C=C\[C@H]1CO1	1
C=C[C@H](CF)N/C=C/[C@@H]1CO1	0

C9H10F5NO (±1.1 kJ/mol):

isomer	enthalpy above the lowest of these (kJ/mol)
N#C[C@H]1[C@H](C(F)F)CCCO[C@@H]1C(F)(F)F	8
N#C[C@H]1[C@H](C(F)F)CCCO[C@H]1C(F)(F)F	7
N#C[C@H]1[C@@H](C(F)F)CCCO[C@H]1C(F)(F)F	3
N#C[C@@H]1[C@H](C(F)F)CCCO[C@H]1C(F)(F)F	0

C10H16F3N (±3 kJ/mol):

isomer	enthalpy above the lowest of these (kJ/mol)
C=C[C@H](N/C=C/C(C)(C)C)C(F)(F)F	155
CC[C@H]1CC[C@H]2[C@@H](C1)N[C@@H]2C(F)(F)F	102
FC(F)(F)[C@H]1NC[C@H]2CCCCC[C@@H]21	45
FC(F)(F)NC[C@H]1CC[C@@H]2CCC[C@@H]21	22
N[C@]1(F)[C@H](C(F)F)C[C@@H]2CCCC[C@H]21	7
N[C@H]1C[C@H](C(F)(F)F)C[C@@H]2CCC[C@@H]21	0

C11H15NO2S (±1 kJ/mol):

isomer	enthalpy above the lowest of these (kJ/mol)
C[S@](=O)[C@H](CC=O)Cc1ccc(N)cc1	3
C[S@](=O)[C@@H](CC=O)Cc1ccc(N)cc1	0

C17H25NO4 (±1.3 kJ/mol):

isomer	enthalpy above the lowest of these (kJ/mol)
CCO[C@H]1Cc2c(O[C@H]3CC[C@@H]4OCC[C@H]4C3)c[nH]c2CO1	11
CCO[C@H]1Cc2c(O[C@H]3CC[C@H]4OCC[C@@H]4C3)c[nH]c2CO1	5
CCO[C@H]1Cc2c(O[C@H]3CC[C@H]4OCC[C@H]4C3)c[nH]c2CO1	1
CCO[C@H]1Cc2c(O[C@H]3CC[C@@H]4OCC[C@@H]4C3)c[nH]c2CO1	0

C10H10O2S (±2 kJ/mol):

isomer	enthalpy above the lowest of these (kJ/mol)
O=C(O)/C=C(/c1cccs1)C1CC1	104
O=S1(=O)CCC=C1c1ccccc1	80
C=C[C@H]1C(=O)OC[C@@H]1c1cccs1	66
O=C(O)[C@H]1CCC=C1c1cccs1	0